Computed isomers of C5H6N2OS (gas phase, 298.15 K, machine-learned potential, ±1.7 kJ/mol)

| isomer | ΔH relative to the lowest isomer listed (kJ/mol) |
| --- | --- |
| CC(=O)Nc1ccsn1 | 0.0 |
| CC(=O)Nc1ccns1 | 18.5 |
| Cc1scnc1/C=N/O | 194.4 |